# Computed reaction energies (gas phase, 298.15 K, from a machine-learned potential, ±0.8 kcal/mol)

| reaction | type | heat of reaction (kcal/mol) | Gibbs energy of reaction (kcal/mol) |
| --- | --- | --- | --- |
| CCC1CCC(=O)C(C=O)C1 + hydroxylamine, NO -> CCC1CCC(=O)C(C=NO)C1 + water, O | oxime formation | -13.1 | -11.7 |
| CCC1CCC(=O)C(C=O)C1 + chlorine, ClCl -> O=CC1CC(CCCl)CCC1=O + hydrogen chloride, Cl | chlorination of a saturated carbon | -29.1 | -28.1 |
| CCC1CCC(=O)C(C=O)C1 + methylamine, CN -> CCC1CCC(=O)C(C=NC)C1 + water, O | imine formation with methylamine | -4.9 | -3.5 |
| CCC1CCC(=O)C(C=O)C1 + hydrogen, [H][H] -> CCC1CCC(=O)C(CO)C1 | hydrogenation of the C=O bond | -20.8 | -11.5 |
| CCC1CCC(=O)C(C=O)C1 + hydrogen, [H][H] -> CCC1CCC(O)C(C=O)C1 | hydrogenation of the C=O bond | -18.1 | -8.5 |
| CCC1CCC(=O)C(C=O)C1 + hydrogen peroxide, OO -> CCC1CCC(=O)C(C(=O)O)C1 + water, O | oxidation of the C(=O)-H group with hydrogen peroxide | -88.7 | -86.5 |
| CCC1CCC(=O)C(C=O)C1 + water, O -> CCC1CCC(O)(O)C(C=O)C1 | hydration of the carbonyl group | -9.3 | 2.8 |
| CCC1CCC(=O)C(C=O)C1 + chlorine, ClCl -> CCC1CCC(=O)C(C=O)C1Cl + hydrogen chloride, Cl | chlorination of a saturated carbon | -29.8 | -29.1 |
| c1ccc(CC2CCC(C3CC3)C2)cc1 + hydrogen, [H][H] -> CCCC1CCC(Cc2ccccc2)C1 | opening of the three-membered ring with hydrogen | -35.9 | -28.2 |
| c1ccc(CC2CCC(C3CC3)C2)cc1 + nitric acid, O[N+](=O)[O-] -> O=[N+]([O-])c1ccc(CC2CCC(C3CC3)C2)cc1 + water, O | nitration of the aromatic ring with nitric acid | -31.0 | -29.2 |
| c1ccc(CC2CCC(C3CC3)C2)cc1 + methane, C -> CC1CCC(C2CC2)C1 + toluene, Cc1ccccc1 | exchange of groups with methane | 3.5 | 0.4 |
| c1ccc(CC2CCC(C3CC3)C2)cc1 + chlorine, ClCl -> Clc1ccccc1CC1CCC(C2CC2)C1 + hydrogen chloride, Cl | chlorination of the aromatic ring | -29.6 | -28.6 |
| c1ccc(CC2CCC(C3CC3)C2)cc1 + hydrogen, [H][H] -> CC(C)C1CCC(Cc2ccccc2)C1 | opening of the three-membered ring with hydrogen | -37.6 | -29.3 |
| c1ccc(CC2CCC(C3CC3)C2)cc1 + nitric acid, O[N+](=O)[O-] -> O=[N+]([O-])c1cccc(CC2CCC(C3CC3)C2)c1 + water, O | nitration of the aromatic ring with nitric acid | -31.0 | -29.0 |
| c1ccc(CC2CCC(C3CC3)C2)cc1 + chlorine, ClCl -> Clc1ccc(CC2CCC(C3CC3)C2)cc1 + hydrogen chloride, Cl | chlorination of the aromatic ring | -29.4 | -28.7 |
| c1ccc(CC2CCC(C3CC3)C2)cc1 + chlorine, ClCl -> ClC1(C2CC2)CCC(Cc2ccccc2)C1 + hydrogen chloride, Cl | chlorination of a saturated carbon | -33.5 | -32.0 |
| CC(C)CC=CCBr + chlorine, ClCl -> CC(C)C(Cl)C=CCBr + hydrogen chloride, Cl | chlorination of a saturated carbon | -30.2 | -29.5 |
| CC(C)CC=CCBr + water, O -> CC(C)CCC(O)CBr | addition of water to the C=C bond | -10.6 | 0.9 |
| CC(C)CC=CCBr + hydrogen bromide, Br -> CC(C)CCC(Br)CBr | addition of hydrogen bromide to the C=C bond | -15.5 | -4.0 |
| CC(C)CC=CCBr + hydrogen bromide, Br -> CC(C)CC(Br)CCBr | addition of hydrogen bromide to the C=C bond | -18.0 | -6.5 |
| CC(C)CC=CCBr + bromine, BrBr -> CC(C)CC(Br)C(Br)CBr | addition of bromine to the C=C bond | -27.6 | -15.1 |
| CC(C)CC=CCBr + chlorine, ClCl -> CC(CCl)CC=CCBr + hydrogen chloride, Cl | chlorination of a saturated carbon | -28.5 | -27.5 |
| CC(C)CC=CCBr + ammonia, N -> CC(C)CC=CCN + hydrogen bromide, Br | exchange of bromine for amino | 6.1 | 6.4 |
| CC(C)CC=CCBr + methane, C -> isobutane, CC(C)C + CC=CCBr | exchange of groups with methane | 2.8 | 1.2 |
| CS(=O)(=O)N1CC(c2ccccc2)CC1=O + nitric acid, O[N+](=O)[O-] -> CS(=O)(=O)N1CC(c2cccc([N+](=O)[O-])c2)CC1=O + water, O | nitration of the aromatic ring with nitric acid | -29.8 | -27.7 |
| CS(=O)(=O)N1CC(c2ccccc2)CC1=O + chlorine, ClCl -> CS(=O)(=O)N1CC(c2cccc(Cl)c2)CC1=O + hydrogen chloride, Cl | chlorination of the aromatic ring | -29.1 | -28.3 |
| CS(=O)(=O)N1CC(c2ccccc2)CC1=O + chlorine, ClCl -> CS(=O)(=O)N1CC(c2ccc(Cl)cc2)CC1=O + hydrogen chloride, Cl | chlorination of the aromatic ring | -29.0 | -28.2 |
| CS(=O)(=O)N1CC(c2ccccc2)CC1=O + chlorine, ClCl -> O=C1CC(c2ccccc2)CN1S(=O)(=O)CCl + hydrogen chloride, Cl | chlorination of a saturated carbon | -23.3 | -22.4 |
| CS(=O)(=O)N1CC(c2ccccc2)CC1=O + chlorine, ClCl -> CS(=O)(=O)N1CC(c2ccccc2)C(Cl)C1=O + hydrogen chloride, Cl | chlorination of a saturated carbon | -26.6 | -25.7 |
| CS(=O)(=O)N1CC(c2ccccc2)CC1=O + nitric acid, O[N+](=O)[O-] -> CS(=O)(=O)N1CC(c2ccccc2[N+](=O)[O-])CC1=O + water, O | nitration of the aromatic ring with nitric acid | -27.6 | -25.2 |
| CC(C)c1ccc2ccc(CO)cc2n1 + chlorine, ClCl -> CC(C)c1ccc2ccc(C(O)Cl)cc2n1 + hydrogen chloride, Cl | chlorination of a saturated carbon | -32.8 | -31.9 |
| CC(C)c1ccc2ccc(CO)cc2n1 + nitric acid, O[N+](=O)[O-] -> CC(C)c1ccc2ccc(CO)c([N+](=O)[O-])c2n1 + water, O | nitration of the aromatic ring with nitric acid | -26.3 | -24.3 |
| CC(C)c1ccc2ccc(CO)cc2n1 + chlorine, ClCl -> CC(CCl)c1ccc2ccc(CO)cc2n1 + hydrogen chloride, Cl | chlorination of a saturated carbon | -29.3 | -28.4 |
| CC(C)c1ccc2ccc(CO)cc2n1 + nitric acid, O[N+](=O)[O-] -> CC(C)c1ccc2c([N+](=O)[O-])cc(CO)cc2n1 + water, O | nitration of the aromatic ring with nitric acid | -26.9 | -25.4 |
| CC(C)c1ccc2ccc(CO)cc2n1 -> CC(C)c1ccc2ccc(C=O)cc2n1 + hydrogen, [H][H] | loss of hydrogen from the alcohol | 13.9 | 5.5 |
| CC(C)c1ccc2ccc(CO)cc2n1 + chlorine, ClCl -> CC(C)c1ccc2c(Cl)cc(CO)cc2n1 + hydrogen chloride, Cl | chlorination of the aromatic ring | -29.3 | -28.8 |
| CC(C)c1ccc2ccc(CO)cc2n1 + chlorine, ClCl -> CC(C)c1nc2cc(CO)ccc2cc1Cl + hydrogen chloride, Cl | chlorination of the aromatic ring | -28.4 | -27.8 |
| CC(C)c1ccc2ccc(CO)cc2n1 + methane, C -> propane, CCC + Cc1ccc2ccc(CO)cc2n1 | exchange of groups with methane | 4.1 | 1.5 |
| CC(=O)CC(=O)N(C)CN(C)C + water, O -> CN(C)CN(C)C(=O)CC(C)(O)O | hydration of the carbonyl group | -9.1 | 3.2 |
| CC(=O)CC(=O)N(C)CN(C)C + chlorine, ClCl -> CC(=O)CC(=O)N(C)CN(C)CCl + hydrogen chloride, Cl | chlorination of a saturated carbon | -33.7 | -33.0 |
| CC(=O)CC(=O)N(C)CN(C)C + methane, C -> 2-butanone, CCC(C)=O + CN(C)CN(C)C=O | exchange of groups with methane | 5.5 | 1.7 |
| CC(=O)CC(=O)N(C)CN(C)C + methane, C -> ethane, CC + CN(C)CN(C)C(=O)CC=O | exchange of groups with methane | 11.1 | 9.9 |
| CC(=O)CC(=O)N(C)CN(C)C + chlorine, ClCl -> CC(=O)C(Cl)C(=O)N(C)CN(C)C + hydrogen chloride, Cl | chlorination of a saturated carbon | -23.9 | -22.9 |
| CC(=O)CC(=O)N(C)CN(C)C + water, O -> CC(=O)CC(=O)O + CNCN(C)C | hydrolysis of the C(=O)-N bond | 7.9 | 5.9 |
| CC(=O)CC(=O)N(C)CN(C)C + methanol, CO -> COC(C)(O)CC(=O)N(C)CN(C)C | addition of methanol to the carbonyl group | -9.8 | 3.7 |
| CC(=O)CC(=O)N(C)CN(C)C + hydrogen, [H][H] -> CC(O)CC(=O)N(C)CN(C)C | hydrogenation of the C=O bond | -17.3 | -8.0 |